Bonds broken and formed, computed (isolated molecules, 298.15 K, bond dissociation enthalpies in kJ/mol, ±2 kJ/mol)

C#CC(C)(OC)OC + ClCl → Cl + C#CC(CCl)(OC)OC; broken H-C in C#CC(C)(OC)OC 433, Cl-Cl in ClCl 242; formed H-Cl in Cl 431, C-Cl in C#CC(CCl)(OC)OC 353; ΔH 675 - 784 = -109 kJ/mol